# Calculated conformers (isolated molecules, atoms numbered as in the SMILES, hydrogens last, machine-learned potential, ±0.1 kcal/mol)

## CS(=O)(=O)CSc1oc(Br)nc1Br

conformer	shape	ΔE (kcal/mol)
1	C1-S2-C5-S6 -54°; S2-C5-S6-C7 -63°; C5-S6-C7-O8 104°	0.00
2	C1-S2-C5-S6 62°; S2-C5-S6-C7 -94°; C5-S6-C7-O8 108°	1.43
3	C1-S2-C5-S6 -178°; S2-C5-S6-C7 72°; C5-S6-C7-O8 -110°	1.80

18
CS(=O)(=O)CSc1oc(Br)nc1Br conformer 1, 0.00 kcal/mol
C -0.139 2.536 0.175
S -1.187 1.236 -0.396
O -0.481 0.496 -1.399
O -2.481 1.781 -0.677
C -1.397 0.172 1.025
S 0.118 -0.417 1.813
C 0.815 -1.334 0.532
O 1.876 -0.806 -0.183
C 2.115 -1.727 -1.126
Br 3.499 -1.385 -2.296
N 1.359 -2.774 -1.108
C 0.523 -2.529 -0.041
Br -0.831 -3.693 0.447
H -0.618 3.041 1.009
H 0.827 2.126 0.451
H -0.043 3.213 -0.671
H -1.953 0.724 1.781
H -2.002 -0.660 0.663

18
CS(=O)(=O)CSc1oc(Br)nc1Br conformer 2, 1.43 kcal/mol
C 0.168 0.084 1.941
S -1.023 1.346 1.624
O -2.293 0.905 2.112
O -0.476 2.601 2.049
C -1.121 1.442 -0.160
S -1.682 -0.061 -0.989
C -0.169 -0.798 -1.369
O 0.243 -1.925 -0.667
C 1.423 -2.240 -1.222
Br 2.290 -3.724 -0.551
N 1.829 -1.469 -2.174
C 0.808 -0.546 -2.279
Br 0.854 0.843 -3.501
H -0.213 -0.872 1.596
H 1.106 0.346 1.459
H 0.291 0.078 3.022
H -1.870 2.214 -0.334
H -0.164 1.775 -0.557

18
CS(=O)(=O)CSc1oc(Br)nc1Br conformer 3, 1.80 kcal/mol
C -2.912 -0.323 -0.024
S -1.296 -0.959 -0.347
O -0.653 -0.088 -1.286
O -1.407 -2.360 -0.612
C -0.485 -0.748 1.236
S 1.243 -1.262 1.183
C 1.911 0.026 0.249
O 2.340 -0.222 -1.041
C 2.726 0.979 -1.489
Br 3.400 1.053 -3.204
N 2.605 1.965 -0.662
C 2.090 1.355 0.461
Br 1.667 2.305 1.995
H -2.839 0.724 0.256
H -3.454 -0.424 -0.962
H -3.387 -0.918 0.750
H -0.566 0.295 1.540
H -0.981 -1.397 1.956

## C[Si](C)(C)[C@@]1(F)C[C@@H]2[C@@H](C(=O)c3cnc[nH]3)CCN[C@H]2O1

conformer	shape	ΔE (kcal/mol)
1	C1-Si2-C5-F6 63°; C8-C9-C10-O11 22°; C9-C10-C12-C13 4°; C7 on C8 equatorial; C10 on C9 equatorial; O21 on C20 equatorial	0.00
2	C1-Si2-C5-F6 -57°; C8-C9-C10-O11 79°; C9-C10-C12-C13 -4°; C7 on C8 equatorial; C10 on C9 equatorial; O21 on C20 equatorial	0.31
3	C1-Si2-C5-F6 -176°; C8-C9-C10-O11 -124°; C9-C10-C12-C13 2°; C7 on C8 equatorial; C10 on C9 equatorial; O21 on C20 equatorial	1.38
4	C1-Si2-C5-F6 -178°; C8-C9-C10-O11 -125°; C9-C10-C12-C13 1°; C7 on C8 equatorial; C10 on C9 equatorial; O21 on C20 equatorial	1.40
5	C1-Si2-C5-F6 -58°; C8-C9-C10-O11 -124°; C9-C10-C12-C13 1°; C7 on C8 equatorial; C10 on C9 equatorial; O21 on C20 equatorial	2.41

## C[Si](C)(C)[C@@]1(F)C[C@@H]2[C@H](NCC[C@@H]2C(=O)c2cnc[nH]2)O1

conformer	shape	ΔE (kcal/mol)
1	C1-Si2-C5-F6 178°; C12-C13-C14-O15 -31°; C13-C14-C16-C17 -3°; C7 on C8 equatorial; O21 on C9 equatorial; C14 on C13 axial	0.00
2	C1-Si2-C5-F6 58°; C12-C13-C14-O15 -103°; C13-C14-C16-C17 3°; C7 on C8 equatorial; O21 on C9 equatorial; C14 on C13 axial	0.31
3	C1-Si2-C5-F6 55°; C12-C13-C14-O15 -99°; C13-C14-C16-C17 4°; C7 on C8 equatorial; O21 on C9 equatorial; C14 on C13 axial	0.34
4	C1-Si2-C5-F6 178°; C12-C13-C14-O15 -36°; C13-C14-C16-C17 -3°	2.48

## C[Si](C)(C)[C@@]1(F)C[C@@H]2[C@H](NCC[C@H]2C(=O)c2cnc[nH]2)O1

conformer	shape	ΔE (kcal/mol)
1	C1-Si2-C5-F6 55°; C12-C13-C14-O15 33°; C13-C14-C16-C17 5°; C7 on C8 equatorial; O21 on C9 equatorial; C14 on C13 equatorial	0.00
2	C1-Si2-C5-F6 57°; C12-C13-C14-O15 97°; C13-C14-C16-C17 -3°; C7 on C8 equatorial; O21 on C9 equatorial; C14 on C13 equatorial	0.26
3	C1-Si2-C5-F6 179°; C12-C13-C14-O15 92°; C13-C14-C16-C17 -5°; C7 on C8 equatorial; O21 on C9 equatorial; C14 on C13 equatorial	0.69
4	C1-Si2-C5-F6 57°; C12-C13-C14-O15 -116°; C13-C14-C16-C17 0°; C7 on C8 equatorial; O21 on C9 equatorial; C14 on C13 equatorial	1.82
5	C1-Si2-C5-F6 176°; C12-C13-C14-O15 -171°; C13-C14-C16-C17 -6°; C7 on C8 equatorial; O21 on C9 equatorial; C14 on C13 equatorial	3.28

## O=P(O)(O)c1ccc(C(F)(F)F)o1

conformer	shape	ΔE (kcal/mol)
1	O1-P2-O3-H14 -68°; O1-P2-O4-H15 -25°; O1-P2-C5-C6 1°; C7-C8-C9-F10 120°	0.00
2	O1-P2-O3-H14 26°; O1-P2-O4-H15 -42°; O1-P2-C5-C6 0°; C7-C8-C9-F10 0°	0.15
3	O1-P2-O3-H14 -6°; O1-P2-O4-H15 4°; O1-P2-C5-C6 116°; C7-C8-C9-F10 122°	0.70

17
O=P(O)(O)c1ccc(C(F)(F)F)o1 conformer 1, 0.00 kcal/mol
O 0.549 1.985 -2.644
P -0.279 1.773 -1.466
O -1.830 1.563 -1.636
O -0.239 2.963 -0.415
C 0.177 0.290 -0.608
C 1.159 -0.603 -0.905
C 1.124 -1.595 0.121
C 0.122 -1.215 0.952
C -0.413 -1.820 2.202
F -0.315 -0.985 3.239
F 0.273 -2.925 2.495
F -1.700 -2.151 2.084
O -0.471 -0.075 0.537
H -2.299 2.346 -1.940
H 0.583 3.458 -0.492
H 1.814 -0.546 -1.756
H 1.746 -2.464 0.230

17
O=P(O)(O)c1ccc(C(F)(F)F)o1 conformer 2, 0.15 kcal/mol
O -2.600 1.413 1.584
P -2.028 1.183 0.265
O -1.699 2.449 -0.615
O -2.896 0.407 -0.799
C -0.507 0.270 0.417
C 0.119 -0.194 1.533
C 1.301 -0.858 1.085
C 1.290 -0.738 -0.265
C 2.238 -1.214 -1.310
F 3.254 -1.857 -0.733
F 1.653 -2.052 -2.168
F 2.739 -0.205 -2.023
O 0.207 -0.061 -0.700
H -1.535 3.224 -0.070
H -3.354 -0.347 -0.416
H -0.234 -0.068 2.540
H 2.052 -1.353 1.674

17
O=P(O)(O)c1ccc(C(F)(F)F)o1 conformer 3, 0.70 kcal/mol
O 1.722 1.682 -2.046
P 0.560 1.865 -1.187
O -0.810 2.025 -1.959
O 0.631 3.114 -0.217
C 0.196 0.583 -0.012
C 0.182 0.563 1.349
C -0.142 -0.774 1.728
C -0.296 -1.450 0.564
C -0.628 -2.873 0.280
F -1.733 -2.988 -0.460
F 0.354 -3.490 -0.379
F -0.828 -3.523 1.426
O -0.097 -0.654 -0.508
H -0.667 2.075 -2.909
H 1.432 3.621 -0.379
H 0.373 1.404 1.991
H -0.248 -1.179 2.718

## CN(C[N+](=O)[O-])C(=O)C[S@@](C)=O

conformer	shape	ΔE (kcal/mol)
1	C1-N2-C3-N4 80°; N2-C3-N4-O5 23°; C1-N2-C7-O8 11°; N2-C7-C9-S10 -79°; C7-C9-S10-C11 -45°	0.00
2	C1-N2-C3-N4 -79°; N2-C3-N4-O5 178°; C1-N2-C7-O8 172°; N2-C7-C9-S10 -84°; C7-C9-S10-C11 -51°	0.66
3	C1-N2-C3-N4 82°; N2-C3-N4-O5 6°; C1-N2-C7-O8 -168°; N2-C7-C9-S10 -85°; C7-C9-S10-C11 -39°	1.09
4	C1-N2-C3-N4 -80°; N2-C3-N4-O5 159°; C1-N2-C7-O8 -9°; N2-C7-C9-S10 79°; C7-C9-S10-C11 170°	1.41
5	C1-N2-C3-N4 78°; N2-C3-N4-O5 4°; C1-N2-C7-O8 -171°; N2-C7-C9-S10 85°; C7-C9-S10-C11 172°	2.18